## Proton affinities (calculated, gas phase, 298.15 K, from a machine-learned potential, ±0.7 kcal/mol)

### C(=CC12COCCC1CCCO2)c1ccc(CCCC2CC2)cc1

ion formed: atom | proton affinity (kcal/mol)
C(=CC12COCCC1CCC[OH+]2)c1ccc(CCCC2CC2)cc1: O | 207.1
C(=CC12C[OH+]CCC1CCCO2)c1ccc(CCCC2CC2)cc1: O | 202.7

### C(=CC1CCCCC1)c1nnno1

C(=CC1CCCCC1)c1[nH+]nno1: N | 203.4
C(=CC1CCCCC1)c1n[nH+]no1: N | 192.8
C(=CC1CCCCC1)c1nn[nH+]o1: N | 184.6